Computed reaction enthalpies from bond strengths (gas phase, 298.15 K, bond dissociation enthalpies in kJ/mol, from a machine-learned potential, ±2 kJ/mol)

Nc1cnc(C=O)cn1 + O (water) -> O=CO (formic acid) + Nc1cnccn1; broken C-C in Nc1cnc(C=O)cn1 404.0, O-H in O (water) 496.4; formed C-O in O=CO (formic acid) 456.8, C-H in Nc1cnccn1 457.8; ΔH 900.4 - 914.6 = -14.2 kJ/mol